Electron affinities of radicals (computed, gas phase, 298.15 K, machine-learned potential, ±0.02 eV)

radical: anion, electron affinity (eV)
C=C(C)c1ccc([N]C(C)=O)cc1: C=C(C)c1ccc([N-]C(C)=O)cc1, 2.683
[CH2]C(=O)Nc1ccc(C(=C)C)cc1: C=C(C)c1ccc(NC([CH2-])=O)cc1, 2.009